# Elephant cut from silicon carbide, C48H76Si45, heated, 1.5 ps at each temperature, calculated

| temperature (K) | bonds left from before heating | pieces | outcome |
| --- | --- | --- | --- |
| 300 | 100% | 1 | holds its shape |
| 700 | 100% | 1 | holds its shape |
| 1100 | 100% | 1 | holds its shape |
| 1600 | 100% | 1 | holds its shape |
| 2200 | 100% | 1 | holds its shape |

---

# Horse cut from silver chloride, Ag31Cl31

Root-mean-square spreads of the atoms along three axes (Å): as cut 7.1 × 4.0 × 1.9, relaxed 6.3 × 2.3 × 2.2

Energy released: 15.3 eV, ±2%

---

# Letter cut from different solids and heated, 1.5 ps at each temperature

| cut from | atoms | 300 K | 700 K | 1100 K | 1600 K | 2200 K |
| --- | --- | --- | --- | --- | --- | --- |
| zinc sulfide | Zn10S10 | loses its shape without heat | loses its shape without heat | loses its shape without heat | loses its shape without heat | loses its shape without heat |
| table salt | Na17Cl17 | loses its shape without heat | loses its shape without heat | loses its shape without heat | loses its shape without heat | loses its shape without heat |
| cubic boron nitride | B4H12N4 | bends but holds | bends but holds | bends but holds | bends but holds | bends but holds |
| silver | Ag36 | loses its shape without heat | loses its shape without heat | loses its shape without heat | loses its shape without heat | loses its shape without heat |
| diamond | C15H24 | holds its shape | holds its shape | holds its shape | holds its shape | holds its shape |
| silicon | H34Si21 | bends but holds | bends but holds | bends but holds | bends but holds | bends but holds |
| calcium oxide | Ca21O21 | loses its shape without heat | loses its shape without heat | loses its shape without heat | loses its shape without heat | loses its shape without heat |
| copper | Cu36 | loses its shape without heat | loses its shape without heat | loses its shape without heat | loses its shape without heat | loses its shape without heat |
| magnesium oxide | Mg19O19 | loses its shape without heat | loses its shape without heat | loses its shape without heat | loses its shape without heat | loses its shape without heat |
| potassium bromide | K14Br14 | bends but holds | bends but holds | folds up | rearranges | loses its order |
| lithium fluoride | Li11F11 | bends but holds | bends but holds | rearranges | loses its order | loses its order |
| silicon carbide | C16H40Si16 | holds its shape | holds its shape | holds its shape | holds its shape | holds its shape |
| germanium | Ge31H42 | holds its shape | holds its shape | holds its shape | bends but holds | loses a piece |
| silver chloride | Ag18Cl18 | bends but holds | bends but holds | loses its order | loses its order and draws into a ball | loses its order |
| gold | Au34 | loses its shape without heat | loses its shape without heat | loses its shape without heat | loses its shape without heat | loses its shape without heat |
| zinc oxide | Zn11O11 | loses its shape without heat | loses its shape without heat | loses its shape without heat | loses its shape without heat | loses its shape without heat |
| copper chloride | Cu11Cl11 | loses its shape without heat | loses its shape without heat | loses its shape without heat | loses its shape without heat | loses its shape without heat |

---

# Pyramid cut from diamond, C10H16, heated, 1.5 ps at each temperature

temperature (K),bonds left from before heating,pieces,outcome
300,100%,1,holds its shape
700,100%,1,holds its shape
1100,100%,1,holds its shape
1600,100%,1,holds its shape
2200,100%,1,holds its shape

Relaxed (Å):
C (-1.76, -0.00, 1.79); C (-0.88, -0.89, 0.90); C (-0.88, 0.88, 2.68); C (-0.00, -1.77, 1.79); C (0.00, -0.01, 0.02); C (-0.00, -0.01, 3.56); C (0.01, 1.76, 1.79); C (0.89, -0.89, 2.68); C (0.89, 0.88, 0.91); C (1.77, -0.01, 1.79); H (-2.41, 0.62, 1.16); H (-2.42, -0.62, 2.41); H (-1.51, -1.52, 0.27); H (-1.51, 1.51, 3.31); H (0.62, -2.42, 1.17); H (-0.62, -2.42, 2.41); H (0.63, -0.63, -0.62); H (-0.62, 0.62, -0.62); H (0.62, 0.61, 4.21); H (-0.63, -0.63, 4.20); H (0.63, 2.41, 2.42); H (-0.62, 2.41, 1.17); H (1.51, -1.52, 3.31); H (1.52, 1.51, 0.28); H (2.41, 0.62, 2.42); H (2.42, -0.63, 1.17)

---

# Spiral cut from calcium oxide, Ca12O12

Root-mean-square spreads of the atoms along three axes (Å): as cut 4.5 × 3.5 × 1.2, relaxed 3.3 × 1.7 × 1.2

Energy released: 34.5 eV, ±2%

As cut (Å):
O -7.07 -2.34 2.36
Ca -7.07 -2.34 4.67
Ca -7.09 0.03 2.33
O -4.68 -4.68 2.37
Ca -4.68 -4.68 4.69
Ca -4.70 -2.32 2.36
O -4.67 -2.34 4.69
O -4.68 -0.00 2.32
Ca -4.69 2.36 2.29
O -4.69 4.71 2.35
Ca -2.35 -7.03 4.72
O -2.41 -4.70 4.71
O -2.36 4.66 0.02
Ca -2.32 4.71 2.32
O -0.02 -7.05 4.70
Ca -0.01 -4.73 4.72
Ca -0.01 4.72 -0.03
O 0.01 4.71 2.37
O 2.36 -4.70 4.71
Ca 2.37 -4.68 7.04
Ca 2.36 2.34 -0.02
O 2.39 4.71 -0.00
Ca 4.73 0.04 0.00
O 4.67 2.38 0.01

Relaxed (Å):
O (-5.17, 0.10, 4.87); Ca (-6.18, -1.29, 5.94); Ca (-3.81, 1.42, 3.79); O (-4.26, -2.87, 2.27); Ca (-5.10, -4.23, 3.65); Ca (-5.43, -1.14, 2.83); O (-6.39, -2.69, 4.47); O (-4.39, 0.57, 1.95); Ca (-2.38, 0.12, 1.23); O (-1.69, 1.11, 3.35); Ca (-1.82, -4.12, 5.81); O (-3.13, -4.79, 4.40); O (-0.57, 1.15, 0.30); Ca (0.01, 2.12, 2.28); O (-1.05, -2.58, 4.74); Ca (-2.18, -3.21, 2.79); Ca (1.15, 2.11, -0.66); O (1.75, 2.99, 1.20); O (-1.02, -1.61, 1.79); Ca (-0.38, -0.70, 3.78); Ca (0.73, -0.70, 0.74); O (2.40, 0.43, -0.20); Ca (3.00, 1.30, 1.67); O (1.34, 0.31, 2.71)

---

# Stick-man cut from magnesium oxide, Mg19O19, heated, 1.5 ps at each temperature

temperature (K): 300, 700, 1100, 1600, 2200
bonds left from before heating: 93%, 91%, 84%, 82%, 72%
pieces: 1, 1, 1, 1, 2
outcome: bends but holds, bends but holds, rearranges, rearranges, loses a piece

Pieces at the end of 2200 K: Mg18O19 and Mg